Reaction thermochemistry (calculated, gas phase, 298.15 K, ±3 kJ/mol)

reaction: ΔH (kJ/mol); ΔG (kJ/mol)
CC(=O)Nc1ccc2cc(C(F)(F)F)oc2c1 + ClCl -> O=C(CCl)Nc1ccc2cc(C(F)(F)F)oc2c1 + Cl: -112.6; -106.8
CC(=O)Nc1ccc2cc(C(F)(F)F)oc2c1 + C -> CC + O=CNc1ccc2cc(C(F)(F)F)oc2c1: 36.9; 36.1
CC(C)c1c[nH]c([N+](=O)[O-])n1 + C -> CC + CCc1c[nH]c([N+](=O)[O-])n1: 18.0; 13.1
CC(C)c1c[nH]c([N+](=O)[O-])n1 + ClCl -> CC(C)c1nc([N+](=O)[O-])[nH]c1Cl + Cl: -107.4; -105.6